## Geometry (calculated, isolated molecules, Å, at the energy minimum)

23
C11H9ClO2
H -2.1680 2.2635 1.8070
H 1.5048 -1.8680 -1.4060
H 3.3726 -1.2294 -2.5637
C 0.4039 1.2431 0.5926
C 1.2119 -0.9926 -0.8480
Cl -5.2686 -1.3328 0.5505
C 2.1330 -0.0005 -0.5295
H -4.7751 1.4313 1.9756
O 3.4460 -0.0269 -0.8740
C 1.7192 1.1208 0.1957
H 4.9512 -0.9905 -1.7837
C -3.9517 0.9347 1.4970
C -0.1147 -0.8590 -0.4421
O -2.7884 -0.6006 0.3545
C -2.5891 1.3602 1.4032
C -0.5378 0.2528 0.2794
C 3.8931 -1.1504 -1.6079
C -3.9987 -0.2503 0.8453
C -1.9202 0.4018 0.7038
H 2.4485 1.8812 0.4340
H 3.7530 -2.0726 -1.0417
H 0.1004 2.1174 1.1516
H -0.8252 -1.6330 -0.6935

Structure: COc1ccc(-c2ccc(Cl)o2)cc1

48
C14H26N4O2S2
S 2.7219 0.7836 4.6040
H -1.1443 0.9231 -1.1943
O 2.3276 4.6033 5.0945
C -1.6176 -1.3444 -2.6690
H -1.3745 1.1211 1.4137
H -1.5204 -0.0024 6.0421
H -1.0021 -2.9171 -5.7276
H -0.2607 -1.5306 0.3918
H -2.1349 -1.7552 -1.8000
N 1.3125 -0.0523 4.5657
H -1.9101 -0.9838 0.1683
H 0.5230 0.5921 -0.7714
H 1.3979 -0.0517 -5.2185
H 1.2433 4.6756 2.6858
C 1.2422 -0.6814 -4.3395
H -2.2383 -0.5185 -3.0340
C -0.8802 -0.6361 0.2702
H -0.5874 -1.4377 2.8869
H -1.1169 -3.3383 -3.2827
C -0.7913 -2.1249 -5.0069
H 0.9906 -2.8053 -4.0466
O 4.1461 3.4556 3.8297
H 0.9377 0.8932 -2.9323
H -1.1600 -1.1976 -5.4553
H -0.9136 -1.3203 5.3138
C -0.7673 0.2177 1.5262
N 0.6544 2.0866 3.9976
N -1.5416 -0.5362 5.1829
H 0.2687 0.5545 1.6295
N 2.2267 4.4461 2.6539
H 0.4095 -1.5707 -1.9781
H -1.7098 1.1582 3.9967
C 0.7201 -2.0483 -4.7873
C -0.4383 0.1125 -0.9811
C 1.9407 2.2324 4.1744
C -1.5630 -2.4431 -3.7271
H 2.2271 -0.8184 -3.8870
C -1.1956 -0.5346 2.7775
S 2.7768 3.7864 4.0256
C -1.0746 0.2745 4.0673
H -2.2346 -0.8547 2.6908
H -2.5899 -2.7113 -3.9856
H 2.5119 3.9543 1.8200
H 1.2420 -2.3282 -5.7038
C 0.3406 0.7742 4.2296
C 0.3460 0.0821 -3.3636
C -0.2743 -0.7513 -2.2340
H -0.4660 0.5671 -3.9127

Structure: N[C@H](CCCCC1CCCCCC1)c1nsc(S(N)(=O)=O)n1

22
C8H12O2
H -0.9735 1.1536 1.4186
O -3.2538 -0.2909 1.1733
H -3.5322 -0.6009 -0.7922
H 1.3655 1.7959 2.1872
C -2.8628 -0.3128 0.0321
H 2.7739 1.2397 1.2805
H 0.5669 0.1293 -2.3463
H 0.8332 1.5978 -0.2357
H 1.5340 -1.3339 0.1535
C 0.8769 0.6947 0.3848
C -0.8447 -1.0113 -1.2590
C -1.4554 0.0606 -0.3685
H 0.9373 -1.5990 -2.2455
C 0.5760 -0.7409 -1.6832
H 2.4608 -0.1838 -0.7936
O -1.4483 -2.0157 -1.5665
C 1.4516 -0.4350 -0.4648
H -1.5311 0.9663 -0.9862
C -0.5425 0.3488 0.8234
H 1.8252 0.0944 2.2289
H -0.5195 -0.5330 1.4698
C 1.7625 0.9762 1.5893

Structure: C[C@H]1CCC(=O)[C@@H](C=O)C1

23
C7H11NO4
C -3.0300 -1.8071 -0.6653
H -4.9071 -2.6967 -0.1745
O 3.3691 2.3202 -0.0850
O -2.9699 -2.3299 -1.7551
H -0.8975 -1.1656 -2.1091
H 5.0731 2.4417 0.9850
H -2.3257 0.0331 0.1887
C -0.8252 -0.7056 -1.1327
N 0.2223 -0.0037 -0.9474
C 4.2745 1.7243 0.8252
C -1.9147 -0.9248 -0.1386
H 2.6970 0.4725 -0.7379
C 1.2923 1.3249 0.6359
C 2.3349 1.4680 -0.4626
H -4.6994 -1.0278 0.4071
O 0.2007 0.5392 0.3633
H -3.8700 -2.3357 1.2306
O 1.3477 1.8384 1.7116
C -4.2063 -1.9883 0.2538
H -1.5079 -1.3745 0.7711
H 4.6947 0.8068 0.4021
H 3.7925 1.5018 1.7770
H 1.8549 1.8889 -1.3431

Structure: COCC(=O)O/N=C\CC(C)=O

32
C14H15NO2
C -1.0510 1.1057 -2.6940
C -1.4275 2.4684 -0.8082
H -0.8162 -2.1862 0.7646
H -2.1945 3.2112 -0.5905
H 2.2378 -0.6911 -1.8252
C -1.0482 1.7494 0.4599
H 3.3034 -2.7671 1.7709
C 0.2646 1.6797 0.9057
H 3.9674 -1.5754 -0.2942
H 1.5622 0.9346 2.4493
H 1.0677 2.1204 0.3308
C 0.2324 -2.0747 0.5196
C -2.0241 1.1269 1.2344
H -0.5594 1.9305 -3.2142
C -1.6464 0.4802 2.4031
H -0.6524 -1.5524 -2.3869
H -3.0627 1.1446 0.9313
C -0.4601 -0.8620 -1.5576
N -0.3857 0.4154 2.8441
C 2.5480 -2.3923 1.0948
H -1.6207 0.4900 -3.3935
H 0.9025 -3.0728 2.2948
O -1.9940 1.5959 -1.7809
H -1.3900 -0.7254 -1.0026
C 0.5427 1.0091 2.0926
C 1.2012 -2.5706 1.3857
C 0.5985 -1.4008 -0.6414
C 1.9512 -1.2278 -0.9319
O -0.0220 0.3833 -2.0929
H -2.3901 -0.0066 3.0218
C 2.9205 -1.7196 -0.0660
H -0.5551 2.9793 -1.2234

Structure: c1ccc(COCOCc2ccncc2)cc1

44
C15H21BFN3O3
H 0.5491 0.1734 1.3077
C -4.1105 4.2087 0.9239
C -1.8558 3.9378 2.3760
H -0.3287 -0.6558 -1.4773
H -0.9617 3.8746 2.9831
H 2.3968 1.4315 -2.9211
C 1.2353 0.7835 -1.2402
H 1.0022 0.4277 -3.3212
H 2.0282 1.0184 -0.5211
N 2.0216 -1.8658 -2.0610
C 0.8252 -2.8967 -0.1659
O 1.6296 -5.1025 0.7905
H 1.0163 -2.3537 1.9112
C -2.7135 5.0153 2.5135
O 2.8874 -4.2284 -0.9923
O -2.2529 0.6212 -0.3154
B 1.8409 -4.1230 -0.1371
C -0.2042 -0.1975 0.6024
H 2.2784 -5.8041 0.7018
H -5.0197 4.3383 0.3509
C 1.8234 0.5571 -2.6127
H -0.4503 1.9247 1.8993
H -0.2419 -3.5250 1.5977
N -1.2775 1.8660 1.3318
C -3.3269 3.0823 0.6981
H 2.2936 -1.3420 -0.0858
C 1.4467 -1.6178 -0.7298
H -1.2303 -1.3061 2.1400
H -1.6326 -1.7822 0.4974
H 3.0618 -0.9182 -3.5980
N -3.8360 5.1721 1.8052
C -2.1612 2.9412 1.4473
H 2.8690 -3.4555 -1.5911
H 3.5846 -0.5120 -1.9731
C -0.8063 -1.4953 1.1515
H -0.0005 -3.1783 -0.8381
H -3.6087 2.3451 -0.0327
C 0.2170 -2.6168 1.2100
C 0.4648 -0.4318 -0.7551
C -1.3412 0.8052 0.4647
H 1.2654 -2.1245 -2.6883
C 2.7046 -0.6884 -2.5958
F 0.4057 1.9027 -1.2805
H -2.4875 5.7948 3.2296

Structure: O=C(Nc1ccncc1)[C@H]1CC[C@H](B(O)O)[C@H]2NCC[C@@H](F)[C@@H]21